C54 fullerenes with a closed shell (machine-learned potential, ±17 kJ/mol), computed

cage         pairs of pentagons that share an edge  roundness (shortest over longest axis)  energy above the lowest C54 cage with a closed shell (kJ/mol)
C54 no. 491  7                                      0.77                                    264
C54 no. 285  9                                      0.71                                    458
C54 no. 570  7                                      0.87                                    241
C54 no. 105  10                                     0.71                                    484

---

C54 fullerenes with a closed shell (machine-learned potential, ±4 kcal/mol)

cage: C54 no. 541, C54 no. 532, C54 no. 544, C54 no. 484, C54 no. 358, C54 no. 543, C54 no. 459, C54 no. 341, C54 no. 337, C54 no. 497, C54 no. 163, C54 no. 240, C54 no. 406, C54 no. 307, C54 no. 74, C54 no. 517, C54 no. 209, C54 no. 229, C54 no. 216, C54 no. 195, C54 no. 132, C54 no. 129, C54 no. 98, C54 no. 68, C54 no. 199, C54 no. 90, C54 no. 121, C54 no. 36, C54 no. 26, C54 no. 71
pairs of pentagons that share an edge: 5, 6, 6, 7, 7, 7, 8, 8, 8, 8, 8, 8, 9, 8, 9, 8, 9, 9, 9, 9, 10, 10, 10, 10, 10, 11, 10, 11, 11, 11
roundness (shortest over longest axis): 0.83, 0.79, 0.81, 0.82, 0.78, 0.75, 0.75, 0.81, 0.75, 0.78, 0.70, 0.71, 0.85, 0.69, 0.72, 0.75, 0.68, 0.72, 0.65, 0.65, 0.65, 0.63, 0.63, 0.70, 0.64, 0.64, 0.58, 0.64, 0.61, 0.67
energy above the lowest C54 cage with a closed shell (kcal/mol): 16.4, 36.0, 41.3, 58.4, 58.4, 71.6, 78.9, 82.5, 82.6, 82.9, 88.4, 88.8, 95.5, 96.9, 97.8, 99.7, 105.9, 110.5, 113.1, 118.3, 121.5, 124.0, 128.4, 130.8, 138.7, 141.0, 145.9, 148.3, 149.4, 153.4

---

C60 fullerenes with a closed shell (from a machine-learned potential, ±17 kJ/mol)

| cage | pairs of pentagons that share an edge | roundness (shortest over longest axis) | energy above the lowest C60 cage with a closed shell (kJ/mol) |
| --- | --- | --- | --- |
| C60 no. 1778 | 5 | 0.76 | 517 |
| C60 no. 1325 | 6 | 0.78 | 537 |
| C60 no. 1433 | 6 | 0.79 | 609 |
| C60 no. 1730 | 6 | 0.77 | 635 |
| C60 no. 1151 | 7 | 0.75 | 661 |
| C60 no. 903 | 7 | 0.72 | 664 |
| C60 no. 1436 | 7 | 0.73 | 692 |
| C60 no. 1446 | 7 | 0.74 | 712 |
| C60 no. 576 | 8 | 0.74 | 726 |
| C60 no. 1387 | 8 | 0.66 | 748 |
| C60 no. 578 | 8 | 0.70 | 764 |
| C60 no. 730 | 9 | 0.70 | 784 |
| C60 no. 949 | 8 | 0.68 | 798 |
| C60 no. 1210 | 8 | 0.66 | 802 |
| C60 no. 1186 | 8 | 0.65 | 810 |
| C60 no. 630 | 9 | 0.69 | 835 |
| C60 no. 1287 | 8 | 0.67 | 852 |
| C60 no. 615 | 8 | 0.66 | 852 |
| C60 no. 216 | 9 | 0.63 | 903 |
| C60 no. 42 | 13 | 0.52 | 1277 |

---

Isomers of C54 with a closed shell (from a machine-learned potential, ±17 kJ/mol)

| cage | pairs of pentagons that share an edge | roundness (shortest over longest axis) | energy above the lowest C54 cage with a closed shell (kJ/mol) |
| --- | --- | --- | --- |
| C54 no. 486 | 8 | 0.78 | 349 |
| C54 no. 518 | 8 | 0.83 | 372 |
| C54 no. 242 | 9 | 0.73 | 407 |
| C54 no. 170 | 9 | 0.72 | 410 |
| C54 no. 499 | 8 | 0.73 | 419 |
| C54 no. 243 | 9 | 0.73 | 425 |
| C54 no. 374 | 9 | 0.84 | 439 |
| C54 no. 148 | 11 | 0.60 | 643 |
| C54 no. 39 | 12 | 0.64 | 670 |
| C54 no. 94 | 12 | 0.65 | 675 |
| C54 no. 113 | 11 | 0.59 | 678 |
| C54 no. 134 | 11 | 0.60 | 722 |

Over 484 cages, each further pair of touching pentagons costs about 91 kJ/mol.

---

Isomers of C58 with a closed shell (from a machine-learned potential, ±0.17 eV)

C58 no. 1145: pairs of pentagons that share an edge 6; roundness (shortest over longest axis) 0.89; energy above the lowest C58 cage with a closed shell 2.24 eV. C58 no. 1022: pairs of pentagons that share an edge 7; roundness (shortest over longest axis) 0.74; energy above the lowest C58 cage with a closed shell 3.35 eV. C58 no. 958: pairs of pentagons that share an edge 8; roundness (shortest over longest axis) 0.65; energy above the lowest C58 cage with a closed shell 4.06 eV. C58 no. 309: pairs of pentagons that share an edge 8; roundness (shortest over longest axis) 0.67; energy above the lowest C58 cage with a closed shell 4.22 eV. C58 no. 859: pairs of pentagons that share an edge 8; roundness (shortest over longest axis) 0.71; energy above the lowest C58 cage with a closed shell 4.64 eV. C58 no. 354: pairs of pentagons that share an edge 9; roundness (shortest over longest axis) 0.69; energy above the lowest C58 cage with a closed shell 4.88 eV. C58 no. 886: pairs of pentagons that share an edge 8; roundness (shortest over longest axis) 0.66; energy above the lowest C58 cage with a closed shell 5.15 eV. C58 no. 147: pairs of pentagons that share an edge 10; roundness (shortest over longest axis) 0.72; energy above the lowest C58 cage with a closed shell 5.51 eV. C58 no. 243: pairs of pentagons that share an edge 10; roundness (shortest over longest axis) 0.59; energy above the lowest C58 cage with a closed shell 5.69 eV. C58 no. 381: pairs of pentagons that share an edge 9; roundness (shortest over longest axis) 0.63; energy above the lowest C58 cage with a closed shell 5.94 eV. C58 no. 170: pairs of pentagons that share an edge 11; roundness (shortest over longest axis) 0.63; energy above the lowest C58 cage with a closed shell 6.70 eV. C58 no. 112: pairs of pentagons that share an edge 11; roundness (shortest over longest axis) 0.58; energy above the lowest C58 cage with a closed shell 7.26 eV.

---

Isomers of C58 with a closed shell (from a machine-learned potential, ±17 kJ/mol)

| cage | pairs of pentagons that share an edge | roundness (shortest over longest axis) | energy above the lowest C58 cage with a closed shell (kJ/mol) |
| --- | --- | --- | --- |
| C58 no. 1111 | 7 | 0.74 | 309 |
| C58 no. 804 | 7 | 0.71 | 314 |
| C58 no. 777 | 7 | 0.66 | 345 |
| C58 no. 578 | 8 | 0.76 | 360 |
| C58 no. 386 | 8 | 0.68 | 390 |
| C58 no. 531 | 9 | 0.70 | 429 |
| C58 no. 744 | 9 | 0.84 | 452 |
| C58 no. 665 | 9 | 0.75 | 476 |
| C58 no. 116 | 9 | 0.64 | 498 |
| C58 no. 323 | 10 | 0.66 | 512 |
| C58 no. 301 | 10 | 0.66 | 519 |
| C58 no. 149 | 10 | 0.64 | 560 |